Heats of reaction (computed, gas phase, 298.15 K, ±0.02 to 0.05 eV):

reaction	type	ΔH (eV)
CC(=O)Oc1nc(C(C)C)c[nH]1 + chlorine (ClCl) = CC(C)c1c[nH]c(OC(=O)CCl)n1 + hydrogen chloride (Cl)	chlorination of a saturated carbon	-0.962
CC(=O)Oc1nc(C(C)C)c[nH]1 + methane (C) = ethane (CC) + CC(C)c1c[nH]c(OC=O)n1	exchange of groups with methane	0.471
CC(=O)Oc1nc(C(C)C)c[nH]1 + chlorine (ClCl) = CC(=O)Oc1nc(C(C)C)c(Cl)[nH]1 + hydrogen chloride (Cl)	chlorination of the aromatic ring	-1.140
CC(=O)Oc1nc(C(C)C)c[nH]1 + nitric acid (O[N+](=O)[O-]) = CC(=O)Oc1nc(C(C)C)c([N+](=O)[O-])[nH]1 + water (O)	nitration of the aromatic ring with nitric acid	-1.256
CC(=O)Oc1nc(C(C)C)c[nH]1 + water (O) = acetic acid (CC(=O)O) + CC(C)c1c[nH]c(O)n1	hydrolysis of the C(=O)-O bond	-0.156
CC(=O)Oc1nc(C(C)C)c[nH]1 + chlorine (ClCl) = CC(=O)Oc1nc(C(C)CCl)c[nH]1 + hydrogen chloride (Cl)	chlorination of a saturated carbon	-1.267
CC(=O)Oc1nc(C(C)C)c[nH]1 + methane (C) = ethane (CC) + CCc1c[nH]c(OC(C)=O)n1	exchange of groups with methane	0.189
COC(=O)CC(=O)NCCl + chlorine (ClCl) = COC(=O)C(Cl)C(=O)NCCl + hydrogen chloride (Cl)	chlorination of a saturated carbon	-0.953
COC(=O)CC(=O)NCCl + water (O) = methanol (CO) + O=C(O)CC(=O)NCCl	hydrolysis of the C(=O)-O bond	0.237
COC(=O)CC(=O)NCCl + methane (C) = CC(=O)NCCl + methyl acetate (COC(C)=O)	exchange of groups with methane	0.156
COC(=O)CC(=O)NCCl + water (O) = COC(=O)CC(=O)NCO + hydrogen chloride (Cl)	exchange of chlorine for hydroxyl	0.040
COC(=O)CC(=O)NCCl + methane (C) = CCC(=O)OC + O=CNCCl	exchange of groups with methane	0.424
COC(=O)CC(=O)NCCl + water (O) = COC(=O)CC(=O)O + NCCl	hydrolysis of the C(=O)-N bond	0.188
COC(=O)CC(=O)NCCl + chlorine (ClCl) = COC(=O)CC(=O)NC(Cl)Cl + hydrogen chloride (Cl)	chlorination of a saturated carbon	-1.115
CCCB(O)O + methane (C) = CB(O)O + propane (CCC)	exchange of groups with methane	0.007
CCCB(O)O + methane (C) = ethane (CC) + CCB(O)O	exchange of groups with methane	0.110
CCCB(O)O + chlorine (ClCl) = OB(O)CCCCl + hydrogen chloride (Cl)	chlorination of a saturated carbon	-1.295
CCCB(O)O + chlorine (ClCl) = CCC(Cl)B(O)O + hydrogen chloride (Cl)	chlorination of a saturated carbon	-1.383
COC(C)(Oc1c(Cl)ccc2c(C)ccc(C)c12)C(C)=O + chlorine (ClCl) = COC(C)(Oc1c(Cl)cc(Cl)c2c(C)ccc(C)c12)C(C)=O + hydrogen chloride (Cl)	chlorination of the aromatic ring	-0.905
COC(C)(Oc1c(Cl)ccc2c(C)ccc(C)c12)C(C)=O + chlorine (ClCl) = CC(=O)C(C)(OCCl)Oc1c(Cl)ccc2c(C)ccc(C)c12 + hydrogen chloride (Cl)	chlorination of a saturated carbon	-1.272
COC(C)(Oc1c(Cl)ccc2c(C)ccc(C)c12)C(C)=O + methane (C) = ethane (CC) + COC(C)(C=O)Oc1c(Cl)ccc2c(C)ccc(C)c12	exchange of groups with methane	0.481
COC(C)(Oc1c(Cl)ccc2c(C)ccc(C)c12)C(C)=O + water (O) = COC(C)(Oc1c(Cl)ccc2c(C)ccc(C)c12)C(C)(O)O	hydration of the carbonyl group	-0.260
COC(C)(Oc1c(Cl)ccc2c(C)ccc(C)c12)C(C)=O + chlorine (ClCl) = COC(C)(Oc1c(Cl)ccc2c(C)cc(Cl)c(C)c12)C(C)=O + hydrogen chloride (Cl)	chlorination of the aromatic ring	-1.207
COC(C)(Oc1c(Cl)ccc2c(C)ccc(C)c12)C(C)=O + hydroxylamine (NO) = COC(C)(Oc1c(Cl)ccc2c(C)ccc(C)c12)C(C)=NO + water (O)	oxime formation	-0.465
COC(C)(Oc1c(Cl)ccc2c(C)ccc(C)c12)C(C)=O + methanol (CO) = COC(C)(O)C(C)(OC)Oc1c(Cl)ccc2c(C)ccc(C)c12	addition of methanol to the carbonyl group	-0.361
COC(C)(Oc1c(Cl)ccc2c(C)ccc(C)c12)C(C)=O + nitric acid (O[N+](=O)[O-]) = COC(C)(Oc1c(Cl)cc([N+](=O)[O-])c2c(C)ccc(C)c12)C(C)=O + water (O)	nitration of the aromatic ring with nitric acid	-0.869
OCc1ccc(S)nn1 + chlorine (ClCl) = OCc1cc(Cl)c(S)nn1 + hydrogen chloride (Cl)	chlorination of the aromatic ring	-1.214
OCc1ccc(S)nn1 + nitric acid (O[N+](=O)[O-]) = O=[N+]([O-])c1cc(S)nnc1CO + water (O)	nitration of the aromatic ring with nitric acid	-1.013
OCc1ccc(S)nn1 + chlorine (ClCl) = OCc1nnc(S)cc1Cl + hydrogen chloride (Cl)	chlorination of the aromatic ring	-1.232
OCc1ccc(S)nn1 = O=Cc1ccc(S)nn1 + hydrogen ([H][H])	loss of hydrogen from the alcohol	0.750
OCc1ccc(S)nn1 + methane (C) = methanol (CO) + Cc1ccc(S)nn1	exchange of groups with methane	0.249
OCc1ccc(S)nn1 + nitric acid (O[N+](=O)[O-]) = O=[N+]([O-])c1cc(CO)nnc1S + water (O)	nitration of the aromatic ring with nitric acid	-1.017
OCc1ccc(S)nn1 + chlorine (ClCl) = OC(Cl)c1ccc(S)nn1 + hydrogen chloride (Cl)	chlorination of a saturated carbon	-1.428